Reaction enthalpies from bond strengths, calculated (isolated molecules, 298.15 K, bond dissociation enthalpies in kJ/mol, ±1.9 kJ/mol)

ClCc1cnns1 + methane (C) → CCc1cnns1 + hydrogen chloride (Cl)
Broken: C-Cl in ClCc1cnns1 287.5, C-H in methane (C) 438.0
Formed: C-C in CCc1cnns1 324.1, Cl-H in hydrogen chloride (Cl) 431.1
ΔH = 725.5 - 755.2 = -29.7 kJ/mol

NCCCCl + chloromethane (CCl) → methylamine (CN) + ClCCCCl
Broken: N-C in NCCCCl 361.4, C-Cl in chloromethane (CCl) 349.7
Formed: N-C in methylamine (CN) 352.4, C-Cl in ClCCCCl 357.6
ΔH = 711.1 - 710.0 = 1.1 kJ/mol